**Calculated geometry and vibrations of O=S(=O)(c1ccccc1)c1ncno1, C8H6N2O3S (isolated molecules, Å, at the energy minimum)**

Harmonic vibrations (cm^-1): 23, 34, 50, 160, 167, 192, 276, 314, 328, 341, 406, 462, 466, 555, 620, 626, 649, 698, 715, 752, 772, 864, 905, 922, 955, 965, 1000, 1001, 1015, 1019, 1045, 1101, 1114, 1170, 1179, 1197, 1206, 1232, 1289, 1329, 1348, 1422, 1472, 1482, 1515, 1585, 1632, 1635, 3191, 3202, 3208, 3216, 3219, 3278
Zero-point energy: 362 kJ/mol
Entropy at 298.15 K (vibrations below 60 cm^-1 counted as 60): 445.2 J/(mol K)
Rotational constants (GHz): 1.067, 0.481, 0.439

20
C8H6N2O3S
O -1.3605 2.3687 -0.6176
S -0.4608 1.3945 -1.1331
O 0.3799 1.6394 -2.2569
C 0.4996 0.7401 0.1778
C 0.0237 0.8515 1.4811
C 0.7823 0.3159 2.5135
C 1.9868 -0.3236 2.2337
C 2.4479 -0.4280 0.9245
C 1.7036 0.1074 -0.1187
C -1.4581 -0.0248 -1.5683
N -2.5996 -0.3609 -1.0641
C -2.8450 -1.5337 -1.7372
N -1.9219 -1.8920 -2.5841
O -0.9727 -0.8715 -2.4754
H -0.9128 1.3562 1.6683
H 0.4359 0.3990 3.5331
H 2.5716 -0.7396 3.0416
H 3.3858 -0.9215 0.7167
H 2.0435 0.0516 -1.1427
H -3.7292 -2.1289 -1.5925